## Computed reaction enthalpies from bond strengths (gas phase, 298.15 K, bond dissociation enthalpies in kcal/mol, ±0.5 kcal/mol)

CC(C)C(C)O + chloromethane, CCl → COC(C)C(C)C + hydrogen chloride, Cl
Broken: O-H in CC(C)C(C)O 105.7, C-Cl in chloromethane, CCl 83.6
Formed: O-C in COC(C)C(C)C 83.4, H-Cl in hydrogen chloride, Cl 103.0
ΔH = 189.3 - 186.4 = 2.9 kcal/mol

CC=CCCC + hydrogen fluoride, F → CC=CF + propane, CCC
Broken: C-C in CC=CCCC 100.6, F-H in hydrogen fluoride, F 136.3
Formed: C-F in CC=CF 124.3, C-H in propane, CCC 101.4
ΔH = 236.9 - 225.7 = 11.2 kcal/mol

CS(=O)(=O)N1CCC(CN)C1 + hydrogen sulfide, S → NCS + CS(=O)(=O)N1CCCC1
Broken: C-C in CS(=O)(=O)N1CCC(CN)C1 80.8, S-H in hydrogen sulfide, S 90.9
Formed: C-S in NCS 69.1, C-H in CS(=O)(=O)N1CCCC1 98.2
ΔH = 171.7 - 167.3 = 4.4 kcal/mol